# Bond dissociation enthalpies of C=C(C)CC(O)(CCl)OC, computed (isolated molecules, 298.15 K, from a machine-learned potential, ±0.5 kcal/mol)

| bond | radicals formed | bond dissociation enthalpy (kcal/mol) |
| --- | --- | --- |
| C-C | [CH2]C(=C)C + CO[C](O)CCl | 74.2 |
| C-O | C=C(C)CC([O])(O)CCl + [CH3] (methyl radical) | 84.8 |
| C-Cl | [CH2]C(O)(CC(=C)C)OC + [Cl] (chlorine atom) | 85.1 |
| C-C | C=C(C)C[C](O)OC + [CH2]Cl | 86.7 |
| C-O | C=C(C)C[C](O)CCl + C[O] (methoxy radical) | 87.2 |
| C-H | C=C(C)[CH]C(O)(CCl)OC + [H] (hydrogen atom) | 88.6 |
| C-H | [CH2]C(=C)CC(O)(CCl)OC + [H] (hydrogen atom) | 89.1 |
| C-O | C=C(C)C[C](CCl)OC + [OH] (hydroxyl radical) | 96.5 |
| C-H | [CH2]OC(O)(CCl)CC(=C)C + [H] (hydrogen atom) | 97.1 |
| C-H | C=C(C)CC(O)([CH]Cl)OC + [H] (hydrogen atom) | 98.1 |
| C-C | C=[C]CC(O)(CCl)OC + [CH3] (methyl radical) | 100.0 |
| C-C | C=[C]C + [CH2]C(O)(CCl)OC | 100.1 |
| O-H | C=C(C)CC([O])(CCl)OC + [H] (hydrogen atom) | 108.7 |
| C-H | [CH]=C(C)CC(O)(CCl)OC + [H] (hydrogen atom) | 112.2 |